**Computed bonds broken and formed (gas phase, 298.15 K, bond dissociation enthalpies in kcal/mol, machine-learned potential, ±0.6 kcal/mol)**

CSCNC(=O)c1cccc(Br)c1 + methane, C → CCSC + NC(=O)c1cccc(Br)c1: ΔH 0.1 kcal/mol
  broken: C-N in CSCNC(=O)c1cccc(Br)c1 88.1, C-H in methane, C 104.7
  formed: C-C in CCSC 81.9, N-H in NC(=O)c1cccc(Br)c1 110.8